## Bond dissociation enthalpy by substituent, calculated (isolated molecules, 298.15 K, ±0.6 kcal/mol)

substituent   molecule                 product                          bond dissociation enthalpy (kcal/mol)
phenoxy       CN(C)N(Oc1ccccc1)C(=O)O  CN(C)N(Oc1ccccc1)C([O])=O + [H]  108.7
chloromethyl  CN(C)N(CCl)C(=O)O        CN(C)N(CCl)C([O])=O + [H]        109.1
acetamido     CC(=O)NN(C(=O)O)N(C)C    CC(=O)NN(C([O])=O)N(C)C + [H]    109.1
propargyl     C#CCN(C(=O)O)N(C)C       C#CCN(C([O])=O)N(C)C + [H]       109.3
H             CN(C)NC(=O)O             CN(C)NC([O])=O + [H]             110.3
cyano         CN(C)N(C#N)C(=O)O        CN(C)N(C#N)C([O])=O + [H]        111.6

substituent    molecule                      product                                bond dissociation enthalpy (kcal/mol)
ethyl          CCc1cccc(C(=O)OCc2ccccc2)c1   CCc1cccc(C(=O)O[CH]c2ccccc2)c1 + [H]   85.8
methyl         Cc1cccc(C(=O)OCc2ccccc2)c1    Cc1cccc(C(=O)O[CH]c2ccccc2)c1 + [H]    85.9
methoxy        COc1cccc(C(=O)OCc2ccccc2)c1   COc1cccc(C(=O)O[CH]c2ccccc2)c1 + [H]   85.9
vinyl          C=Cc1cccc(C(=O)OCc2ccccc2)c1  C=Cc1cccc(C(=O)O[CH]c2ccccc2)c1 + [H]  86.0
hydroxymethyl  O=C(OCc1ccccc1)c1cccc(CO)c1   O=C(O[CH]c1ccccc1)c1cccc(CO)c1 + [H]   86.0
amino          Nc1cccc(C(=O)OCc2ccccc2)c1    Nc1cccc(C(=O)O[CH]c2ccccc2)c1 + [H]    86.0
ethynyl        C#Cc1cccc(C(=O)OCc2ccccc2)c1  C#Cc1cccc(C(=O)O[CH]c2ccccc2)c1 + [H]  86.0
methylthio     CSc1cccc(C(=O)OCc2ccccc2)c1   CSc1cccc(C(=O)O[CH]c2ccccc2)c1 + [H]   86.1
mercapto       O=C(OCc1ccccc1)c1cccc(S)c1    O=C(O[CH]c1ccccc1)c1cccc(S)c1 + [H]    86.1
aminomethyl    NCc1cccc(C(=O)OCc2ccccc2)c1   NCc1cccc(C(=O)O[CH]c2ccccc2)c1 + [H]   86.2
hydroxy        O=C(OCc1ccccc1)c1cccc(O)c1    O=C(O[CH]c1ccccc1)c1cccc(O)c1 + [H]    86.6
cyano          N#Cc1cccc(C(=O)OCc2ccccc2)c1  N#Cc1cccc(C(=O)O[CH]c2ccccc2)c1 + [H]  86.7

substituent      molecule                      product                             bond dissociation enthalpy (kcal/mol)
tert-butyl       COc1cc2cccc(C(C)(C)C)c2[nH]1  COC1=Cc2cccc(C(C)(C)C)c2[N]1 + [H]  82.0
ethyl            CCc1cccc2cc(OC)[nH]c12        CCc1cccc2c1[N]C(OC)=C2 + [H]        82.7
mercapto         COc1cc2cccc(S)c2[nH]1         COC1=Cc2cccc(S)c2[N]1 + [H]         82.9
cyclopropyl      COc1cc2cccc(C3CC3)c2[nH]1     COC1=Cc2cccc(C3CC3)c2[N]1 + [H]     83.2
H                COc1cc2ccccc2[nH]1            COC1=Cc2ccccc2[N]1 + [H]            83.5
carbamoyl        COc1cc2cccc(C(N)=O)c2[nH]1    COC1=Cc2cccc(C(N)=O)c2[N]1 + [H]    84.2
acetoxy          COc1cc2cccc(OC(C)=O)c2[nH]1   COC1=Cc2cccc(OC(C)=O)c2[N]1 + [H]   84.9
fluoro           COc1cc2cccc(F)c2[nH]1         COC1=Cc2cccc(F)c2[N]1 + [H]         85.0
ethynyl          C#Cc1cccc2cc(OC)[nH]c12       C#Cc1cccc2c1[N]C(OC)=C2 + [H]       86.3
cyano            COc1cc2cccc(C#N)c2[nH]1       COC1=Cc2cccc(C#N)c2[N]1 + [H]       86.6
trifluoromethyl  COc1cc2cccc(C(F)(F)F)c2[nH]1  COC1=Cc2cccc(C(F)(F)F)c2[N]1 + [H]  87.5
carboxy          COc1cc2cccc(C(=O)O)c2[nH]1    COC1=Cc2cccc(C(=O)O)c2[N]1 + [H]    91.8